Computed electron affinities of radicals (gas phase, 298.15 K, ±0.6 kcal/mol):

radical: anion; electron affinity (kcal/mol)
- O=C[CH]C=Cc1cccc(-c2ccccc2)c1: O=C[CH-]C=Cc1cccc(-c2ccccc2)c1; 49.7
- O=C(O)[CH]C=Cc1cccc(Cl)c1: O=C(O)[CH-]C=Cc1cccc(Cl)c1; 51.5
- O=C[CH]C=Cc1cccc(Br)c1: O=C[CH-]C=Cc1cccc(Br)c1; 53.2
- O=C(O)c1cccc(C=CC[S])c1: O=C(O)c1cccc(C=CC[S-])c1; 55.9
- [O]C(=O)c1cccc(C=CCC2CC2)c1: O=C([O-])c1cccc(C=CCC2CC2)c1; 83.5
- [O]C(=O)c1cccc(C=CCS)c1: O=C([O-])c1cccc(C=CCS)c1; 86.1
- [O]C(=O)CC=Cc1cccc(Cl)c1: O=C([O-])CC=Cc1cccc(Cl)c1; 86.9
- [O]C(=O)c1cccc(C=CC[N+](=O)[O-])c1: O=C([O-])c1cccc(C=CC[N+](=O)[O-])c1; 89.6